Distorted molecules: calculated positions (Å) and forces (eV/Å, ±0.009); atoms in the order of the SMILES, hydrogens last

C=CCC/N=C(/CCO)OC

Energy above the relaxed shape: 4.71 eV

26
positions, forces
C -1.34 2.99 -2.66 0.35 -1.12 2.19
C -1.76 2.58 -1.51 -0.86 -2.06 2.76
C -0.84 1.77 -0.47 -4.96 -0.61 -5.50
C -1.43 0.33 -0.40 -5.37 2.95 -8.77
N -0.82 -0.28 0.50 8.58 -7.51 7.85
C 0.42 -0.87 0.29 -6.29 0.81 10.38
C 1.16 -1.61 1.56 0.33 -0.04 -5.23
C 0.35 -1.78 2.74 -1.74 -2.92 -0.39
O -0.04 -0.62 3.29 -0.02 1.77 1.95
O 0.94 -0.90 -0.78 2.37 1.80 -8.58
C 2.15 -1.42 -1.17 3.31 -0.36 -0.84
H -1.78 3.58 -3.29 -3.03 2.71 -3.38
H -0.37 2.87 -2.81 4.38 -0.54 -1.02
H -2.86 2.63 -1.31 1.01 0.11 0.39
H -1.05 2.23 0.38 -0.04 1.84 4.21
H 0.14 1.72 -0.80 1.89 0.13 -0.33
H -2.64 0.24 -0.31 2.67 0.81 0.12
H -1.27 -0.17 -1.46 -0.29 1.13 1.34
H 2.13 -1.15 1.71 0.01 0.51 0.31
H 1.46 -2.63 1.14 -0.48 0.88 0.48
H 1.02 -2.36 3.37 -0.65 0.01 0.83
H -0.60 -2.38 2.43 1.64 0.47 0.59
H -0.59 -0.20 2.64 -0.43 0.44 -0.62
H 2.52 -1.06 -2.27 -1.73 -1.27 2.59
H 2.06 -2.48 -0.94 0.42 -0.29 -1.19
H 3.03 -1.13 -0.53 -1.05 0.34 -0.14

Bond to hydrogen, length, relaxed length, force on H away from its neighbour:
C1–H12 0.97 1.08 5.22
C1–H13 0.99 1.08 4.52
C2–H14 1.12 1.09 -0.92
C3–H15 0.99 1.08 4.48
C3–H16 1.04 1.09 1.89
C4–H17 1.22 1.09 -2.71
C4–H18 1.18 1.10 -1.72
C7–H19 1.08 1.09 0.27
C7–H20 1.14 1.10 -1.09
C8–H21 1.09 1.09 0.08
C8–H22 1.17 1.09 -1.74
O9–H23 0.95 0.97 0.87
C11–H24 1.22 1.09 -3.25
C11–H25 1.09 1.09 0.00
C11–H26 1.13 1.08 -0.81

O=C(O)/C=C/c1cccc(-c2ccncc2)c1

Energy above the relaxed shape: 0.49 eV

28
positions, forces
O -0.47 -4.56 -3.07 0.97 -0.25 0.72
C 0.29 -4.20 -2.19 -0.44 1.88 0.67
O 1.34 -4.90 -1.68 -1.00 -1.60 -1.65
C 0.21 -2.84 -1.49 0.37 -2.05 -0.77
C -0.75 -2.00 -1.86 -0.05 0.52 0.69
C -0.96 -0.66 -1.24 -0.30 -0.81 -1.33
C -2.00 0.10 -1.79 0.19 -0.33 0.54
C -2.27 1.32 -1.28 -0.09 2.76 1.12
C -1.48 1.87 -0.24 0.16 -0.37 0.07
C -0.41 1.12 0.31 -1.36 -0.08 -1.92
C 0.41 1.67 1.33 1.75 0.36 2.07
C 0.81 3.02 1.36 0.30 -0.97 1.26
C 1.61 3.45 2.46 -0.84 1.69 -2.22
N 2.02 2.70 3.43 0.50 -1.03 1.05
C 1.69 1.39 3.39 -0.52 0.33 -0.64
C 0.90 0.83 2.38 -0.02 0.67 -0.02
C -0.15 -0.15 -0.24 -0.67 0.31 0.35
H 1.27 -5.76 -2.19 0.43 1.14 0.92
H 0.95 -2.71 -0.70 -0.21 0.30 -0.17
H -1.46 -2.34 -2.63 0.34 0.31 0.25
H -2.62 -0.30 -2.54 -0.30 -0.45 -0.68
H -3.07 2.00 -1.64 0.42 -0.88 0.00
H -1.67 2.86 0.19 -0.10 -0.51 -0.37
H 0.53 3.71 0.59 -0.07 0.17 -0.22
H 1.91 4.52 2.46 -0.17 -0.86 0.17
H 2.04 0.82 4.23 0.07 -0.34 0.12
H 0.63 -0.22 2.45 0.04 0.38 -0.15
H 0.62 -0.75 0.18 0.61 -0.29 0.15

Bond to hydrogen, length, relaxed length, force on H away from its neighbour:
O3–H18 1.00 0.96 -1.48
C4–H19 1.09 1.09 -0.23
C5–H20 1.10 1.08 -0.49
C7–H21 1.05 1.08 0.83
C8–H22 1.11 1.08 -0.84
C9–H23 1.10 1.08 -0.59
C12–H24 1.07 1.09 0.29
C13–H25 1.11 1.09 -0.87
C15–H26 1.07 1.08 0.30
C16–H27 1.09 1.08 -0.39
C17–H28 1.06 1.08 0.67

COc1ccc([C@H](O)C(C)=O)cc1

Energy above the relaxed shape: 6.11 eV

25
positions, forces
C -3.79 1.77 0.68 3.34 4.72 -2.87
O -2.67 1.67 1.48 1.85 -1.78 -0.63
C -1.52 1.19 0.77 -2.52 0.85 6.69
C -0.49 0.94 1.78 4.48 -3.29 -13.87
C 0.83 0.63 1.05 -4.44 -0.32 1.64
C 0.96 0.18 -0.35 -2.40 2.97 7.94
C 2.14 -0.34 -0.79 5.55 -4.55 1.11
O 2.40 0.05 -1.99 1.41 2.78 -5.67
C 2.10 -1.94 -0.83 -0.11 2.95 -3.36
C 1.75 -2.56 0.36 7.75 -5.89 2.74
O 2.24 -2.42 -1.94 0.21 -0.55 0.81
C -0.17 0.35 -0.94 -7.36 0.68 -7.02
C -1.55 0.92 -0.50 9.66 -2.93 1.30
H -3.46 2.58 -0.17 -1.00 -1.63 1.31
H -4.40 2.32 1.25 -2.91 1.34 1.78
H -4.20 1.00 0.15 -0.72 -2.73 -0.68
H -0.51 1.31 2.63 -0.32 3.08 7.88
H 1.65 0.56 1.66 1.88 -0.04 1.21
H 3.04 -0.13 -0.07 -1.44 -0.11 -0.69
H 2.68 -0.55 -2.73 -0.51 -0.15 1.96
H 1.97 -3.77 0.29 -0.42 2.89 0.01
H 0.83 -2.54 0.61 -6.47 0.85 1.71
H 2.43 -2.24 1.24 -1.37 -0.22 -1.51
H -0.23 0.09 -2.10 0.34 0.37 2.33
H -2.21 1.02 -1.18 -4.47 0.74 -4.13

Bond to hydrogen, length, relaxed length, force on H away from its neighbour:
C1–H14 1.22 1.09 -2.27
C1–H15 1.00 1.09 3.53
C1–H16 1.02 1.09 2.70
C4–H17 0.93 1.08 8.46
C5–H18 1.02 1.08 2.23
C7–H19 1.17 1.10 -1.55
O8–H20 0.99 0.97 -1.51
C10–H21 1.23 1.09 -2.91
C10–H22 0.95 1.08 6.71
C10–H23 1.16 1.10 -2.01
C12–H24 1.19 1.08 -2.37
C13–H25 0.95 1.08 6.12

COC(=N)Cc1ccc(C#N)cc1

Energy above the relaxed shape: 6.01 eV

23
positions, forces
C 1.42 1.29 -3.84 0.22 4.12 3.40
O 1.72 0.43 -2.78 -0.57 -1.79 2.54
C 0.90 0.40 -1.68 -5.93 4.96 -2.45
N -0.30 1.24 -1.71 6.09 -3.07 -0.69
C 1.17 -0.64 -0.66 2.03 12.03 7.49
C 0.26 -0.58 0.56 -0.83 -1.54 -3.52
C 0.45 0.21 1.60 4.80 5.64 4.62
C -0.24 0.39 2.78 -5.78 -6.30 -2.77
C -1.49 -0.62 2.76 3.96 3.93 1.86
C -2.25 -0.55 4.01 14.87 0.39 -17.41
N -2.99 -0.63 4.72 -15.41 -1.37 15.83
C -1.69 -1.40 1.63 -4.50 -0.28 3.65
C -0.90 -1.31 0.57 0.63 -3.39 -4.58
H 2.19 1.27 -4.51 1.93 -0.32 -1.44
H 0.52 1.13 -4.28 -2.91 -1.04 -1.29
H 1.31 2.38 -3.41 0.30 -1.82 -0.79
H -0.69 1.29 -0.78 -0.23 -0.61 0.51
H 1.18 -1.43 -1.05 0.28 -11.37 -5.26
H 2.19 -0.36 -0.21 -1.03 -0.80 -0.99
H 1.40 0.89 1.73 -1.23 -1.37 -1.26
H -0.16 0.85 3.71 0.99 1.31 0.87
H -2.66 -1.99 1.63 1.54 0.49 -0.17
H -1.16 -2.09 -0.31 0.77 2.20 1.86

Bond to hydrogen, length, relaxed length, force on H away from its neighbour:
C1–H14 1.02 1.08 2.41
C1–H15 1.01 1.09 3.31
C1–H16 1.18 1.08 -2.00
N4–H17 1.01 1.02 0.53
C5–H18 0.88 1.09 12.53
C5–H19 1.15 1.09 -1.50
C7–H20 1.18 1.08 -1.93
C8–H21 1.04 1.08 1.43
C12–H22 1.14 1.08 -1.57
C13–H23 1.20 1.08 -2.95

OCC/C=C\[C@H]1CO1

Energy above the relaxed shape: 3.26 eV

18
positions, forces
O -1.14 -1.55 -0.36 0.32 -0.78 -2.55
C -0.52 -1.27 -1.80 -1.71 3.23 7.13
C 0.45 -0.16 -1.37 -1.00 0.46 -8.19
C -0.03 1.07 -0.82 -3.98 0.08 -8.92
C 0.03 1.54 0.32 -1.77 3.94 7.54
C 0.61 0.91 1.48 4.14 -0.72 -0.33
C 0.03 -0.02 2.36 -3.45 -1.47 0.68
O 0.90 -0.66 1.36 -1.31 2.29 1.26
H -0.33 -1.58 0.16 0.00 -0.02 0.51
H -1.40 -0.94 -2.28 -0.67 0.40 -1.22
H -0.05 -2.09 -2.15 1.38 -2.65 -1.33
H 0.81 0.06 -2.58 -0.19 0.13 3.03
H 1.26 -0.49 -0.91 3.32 -1.91 1.97
H -0.74 1.70 -1.58 1.71 -1.46 1.75
H -0.65 2.40 0.65 1.30 -0.84 -0.80
H 1.58 1.36 1.88 -1.29 -0.30 -0.59
H -1.19 -0.18 2.34 3.41 0.01 -0.25
H 0.46 -0.01 3.34 -0.20 -0.40 0.29

Bond to hydrogen, length, relaxed length, force on H away from its neighbour:
O1–H9 0.96 0.96 0.28
C2–H10 1.06 1.08 1.24
C2–H11 1.01 1.09 3.26
C3–H12 1.28 1.09 -2.89
C3–H13 0.99 1.09 4.28
C4–H14 1.22 1.09 -2.85
C5–H15 1.14 1.09 -1.63
C6–H16 1.14 1.09 -1.42
C7–H17 1.23 1.09 -3.38
C7–H18 1.07 1.08 0.18

NC[C@H](Cc1ccco1)Oc1ccccc1

Energy above the relaxed shape: 3.17 eV

31
positions, forces
N 1.35 1.46 -2.59 -1.88 -1.54 3.94
C 1.62 0.24 -1.76 2.29 1.88 1.41
C 0.59 0.07 -0.64 -1.07 -2.28 -3.40
C 0.87 -1.14 0.29 0.67 4.03 -0.41
C 1.93 -0.74 1.21 1.43 0.62 1.69
C 3.24 -1.10 1.39 -1.38 1.21 1.44
C 3.64 -0.30 2.59 3.85 -2.23 -1.76
C 2.64 0.47 2.93 -0.89 0.91 0.86
O 1.59 0.25 2.13 -1.36 -0.54 -0.88
O -0.66 -0.27 -1.48 2.11 0.97 1.44
C -1.81 0.00 -0.85 1.08 -0.72 1.12
C -1.95 0.37 0.45 -2.53 1.70 2.96
C -3.31 0.59 1.08 2.58 -7.60 -17.16
C -4.43 0.32 0.29 2.33 -1.05 -1.89
C -4.17 -0.18 -1.09 -2.42 0.99 3.52
C -2.92 -0.36 -1.55 -1.70 -0.20 -1.84
H 0.47 1.28 -3.01 -0.96 0.14 -0.84
H 2.02 1.61 -3.24 2.37 0.36 -2.36
H 2.61 0.43 -1.21 -1.27 -0.25 -0.84
H 1.77 -0.64 -2.35 -0.34 -0.67 -0.20
H 0.46 1.00 -0.17 -0.35 0.99 0.74
H 1.18 -1.91 -0.28 1.04 -2.66 -1.96
H -0.01 -1.39 0.75 -1.99 -0.58 1.32
H 3.73 -1.84 0.78 0.31 0.09 0.30
H 4.68 -0.29 3.00 -1.28 -0.02 -0.24
H 2.54 1.19 3.74 -0.15 -0.17 -0.42
H -1.14 0.67 1.11 0.07 -0.22 -0.36
H -3.38 0.98 1.84 -1.02 6.90 14.63
H -5.43 0.37 0.66 -0.41 0.29 0.14
H -5.08 -0.42 -1.64 0.52 -0.10 -0.26
H -2.82 -0.73 -2.54 0.35 -0.27 -0.68

Bond to hydrogen, length, relaxed length, force on H away from its neighbour:
N1–H17 0.99 1.01 1.18
N1–H18 0.95 1.01 3.36
C2–H19 1.15 1.09 -1.54
C2–H20 1.07 1.09 0.61
C3–H21 1.05 1.09 1.25
C4–H22 1.01 1.09 3.46
C4–H23 1.02 1.09 2.44
C6–H24 1.08 1.08 -0.09
C7–H25 1.12 1.07 -1.28
C8–H26 1.09 1.08 -0.41
C12–H27 1.09 1.08 -0.23
C13–H28 0.86 1.08 16.20
C14–H29 1.07 1.08 0.45
C15–H30 1.09 1.08 -0.28
C16–H31 1.06 1.08 0.76